# Calculated conformers (gas phase, atoms numbered as in the SMILES, hydrogens last, machine-learned potential, ±0.4 kJ/mol)

## O=C[C@@H](O)[C@@H](O)C(F)F

conformer: shape, relative energy (kJ/mol)
- 1: O1-C2-C3-O4 1°; C2-C3-O4-H12 -2°; C2-C3-C5-O6 60°; C3-C5-O6-H14 169°; C3-C5-C7-F8 -176°; hydrogen bond O4-H···O1 2.02 Å, 0.0
- 2: O1-C2-C3-O4 3°; C2-C3-O4-H12 -8°; C2-C3-C5-O6 -53°; C3-C5-O6-H14 -55°; C3-C5-C7-F8 -58°; hydrogen bond O4-H···O1 1.98 Å, 3.0
- 3: O1-C2-C3-O4 6°; C2-C3-O4-H12 -6°; C2-C3-C5-O6 179°; C3-C5-O6-H14 45°; C3-C5-C7-F8 176°; hydrogen bond O4-H···O1 2.03 Å; hydrogen bond O6-H···O4 2.26 Å, 3.8
- 4: O1-C2-C3-O4 -156°; C2-C3-O4-H12 178°; C2-C3-C5-O6 62°; C3-C5-O6-H14 -52°; C3-C5-C7-F8 70°; hydrogen bond O6-H···O1 1.95 Å, 9.5
- 5: O1-C2-C3-O4 175°; C2-C3-O4-H12 77°; C2-C3-C5-O6 -59°; C3-C5-O6-H14 -174°; C3-C5-C7-F8 -180°, 9.5

## O=C[C@@H](O)[C@H](O)C(F)F

- 1: O1-C2-C3-O4 6°; C2-C3-O4-H12 -10°; C2-C3-C5-O6 -64°; C3-C5-O6-H14 -45°; C3-C5-C7-F8 -175°; hydrogen bond O4-H···O1 2.03 Å; hydrogen bond O6-H···O4 2.26 Å, 0.0
- 2: O1-C2-C3-O4 3°; C2-C3-O4-H12 -6°; C2-C3-C5-O6 -79°; C3-C5-O6-H14 -40°; C3-C5-C7-F8 -64°; hydrogen bond O4-H···O1 2.02 Å; hydrogen bond O6-H···O4 2.12 Å, 2.8
- 3: O1-C2-C3-O4 8°; C2-C3-O4-H12 -9°; C2-C3-C5-O6 60°; C3-C5-O6-H14 -176°; C3-C5-C7-F8 177°; hydrogen bond O4-H···O1 2.01 Å, 3.3
- 4: O1-C2-C3-O4 -4°; C2-C3-O4-H12 5°; C2-C3-C5-O6 -160°; C3-C5-O6-H14 39°; C3-C5-C7-F8 -171°; hydrogen bond O4-H···O1 1.98 Å; hydrogen bond O6-H···O4 2.04 Å, 7.6
- 5: O1-C2-C3-O4 -127°; C2-C3-O4-H12 77°; C2-C3-C5-O6 -67°; C3-C5-O6-H14 81°; C3-C5-C7-F8 -56°; hydrogen bond O4-H···O6 2.28 Å, 9.6